**Calculated conformers (isolated molecules, atoms numbered as in the SMILES, hydrogens last, machine-learned potential, ±0.4 kJ/mol)**

**C=CC[C@H](Br)C1CCC1**

conformer: shape | relative energy (kJ/mol)
1: C1-C2-C3-C4 118°; C2-C3-C4-Br5 67°; C3-C4-C6-C7 -169° | 0.00
2: C1-C2-C3-C4 -117°; C2-C3-C4-Br5 -66°; C3-C4-C6-C7 -69° | 0.13
3: C1-C2-C3-C4 -118°; C2-C3-C4-Br5 -172°; C3-C4-C6-C7 173° | 3.40
4: C1-C2-C3-C4 -116°; C2-C3-C4-Br5 68°; C3-C4-C6-C7 -64° | 3.95
5: C1-C2-C3-C4 111°; C2-C3-C4-Br5 -172°; C3-C4-C6-C7 -74° | 4.43

**FC(F)(F)NC(=S)NOC(F)(F)F**

1: F1-C2-N5-C6 61°; C2-N5-C6-S7 0°; N5-C6-N8-O9 29°; C6-N8-O9-C10 -127°; N8-O9-C10-F11 -59° | 0.00
2: F1-C2-N5-C6 -178°; C2-N5-C6-S7 -3°; N5-C6-N8-O9 -27°; C6-N8-O9-C10 -87°; N8-O9-C10-F11 -58° | 9.64
3: F1-C2-N5-C6 -53°; C2-N5-C6-S7 153°; N5-C6-N8-O9 -166°; C6-N8-O9-C10 -117°; N8-O9-C10-F11 179° | 12.74
4: F1-C2-N5-C6 171°; C2-N5-C6-S7 -155°; N5-C6-N8-O9 -162°; C6-N8-O9-C10 -119°; N8-O9-C10-F11 -63° | 16.60

**C=CN(C#N)c1cnc2c(c1)[C@H](C(N)=O)[C@H](C(=O)O)N2**

1: C1-C2-N3-C4 -9°; C2-N3-C6-C7 145°; C10-C12-C13-N14 -80°; C12-C13-N14-H27 172°; C12-C16-C17-O18 -133° | 0.00
2: C1-C2-N3-C4 -166°; C2-N3-C6-C7 -117°; C10-C12-C13-N14 -80°; C12-C13-N14-H27 9°; C12-C16-C17-O18 -133° | 1.59
3: C1-C2-N3-C4 10°; C2-N3-C6-C7 -147°; C10-C12-C13-N14 -80°; C12-C13-N14-H27 11°; C12-C16-C17-O18 48° | 4.48
4: C1-C2-N3-C4 -10°; C2-N3-C6-C7 -33°; C10-C12-C13-N14 -79°; C12-C13-N14-H27 172°; C12-C16-C17-O18 46° | 4.70

**FC(F)(F)O[SiH2]CBr**

1: F1-C2-O5-Si6 60°; C2-O5-Si6-C7 67°; O5-Si6-C7-Br8 176° | 0.00
2: F1-C2-O5-Si6 61°; C2-O5-Si6-C7 -180°; O5-Si6-C7-Br8 -180° | 2.20
3: F1-C2-O5-Si6 -175°; C2-O5-Si6-C7 67°; O5-Si6-C7-Br8 59° | 5.23
4: F1-C2-O5-Si6 43°; C2-O5-Si6-C7 153°; O5-Si6-C7-Br8 -68° | 6.21

**OCCCSc1nnn[nH]1**

1: H11-O1-C2-C3 -66°; O1-C2-C3-C4 -57°; C2-C3-C4-S5 -65°; C3-C4-S5-C6 103°; C4-S5-C6-N7 154°; hydrogen bond N10-H···O1 1.83 Å | 0.00
2: H11-O1-C2-C3 -30°; O1-C2-C3-C4 -56°; C2-C3-C4-S5 150°; C3-C4-S5-C6 -70°; C4-S5-C6-N7 -1°; hydrogen bond O1-H···N7 2.16 Å | 1.94
3: H11-O1-C2-C3 179°; O1-C2-C3-C4 -56°; C2-C3-C4-S5 -61°; C3-C4-S5-C6 -76°; C4-S5-C6-N7 -1° | 4.22
4: H11-O1-C2-C3 -178°; O1-C2-C3-C4 60°; C2-C3-C4-S5 179°; C3-C4-S5-C6 -75°; C4-S5-C6-N7 -3° | 4.69

**C[C@H](C(=O)O)C(F)F**

1: C1-C2-C3-O4 -84°; C2-C3-O5-H13 -177°; C1-C2-C6-F7 -57° | 0.00
2: C1-C2-C3-O4 -30°; C2-C3-O5-H13 178°; C1-C2-C6-F7 -179° | 8.68
3: C1-C2-C3-O4 128°; C2-C3-O5-H13 -179°; C1-C2-C6-F7 57° | 11.13
4: C1-C2-C3-O4 -2°; C2-C3-O5-H13 7°; C1-C2-C6-F7 -173° | 17.53